Conformers (calculated, isolated molecules, atoms numbered as in the SMILES, hydrogens last, machine-learned potential, ±0.4 kJ/mol)

**COc1ccc(N(CC#N)C(=O)O)cc1**

conformer: shape | energy above the lowest (kJ/mol)
- 1: C1-O2-C3-C4 179°; C5-C6-N7-C8 95°; C6-N7-C8-C9 73°; C6-N7-C11-O12 -176°; N7-C11-O13-H23 179° | 0.0
- 2: C1-O2-C3-C4 0°; C5-C6-N7-C8 91°; C6-N7-C8-C9 72°; C6-N7-C11-O12 -172°; N7-C11-O13-H23 179° | 0.9
- 3: C1-O2-C3-C4 0°; C5-C6-N7-C8 -39°; C6-N7-C8-C9 91°; C6-N7-C11-O12 6°; N7-C11-O13-H23 180° | 5.1
- 4: C1-O2-C3-C4 -178°; C5-C6-N7-C8 -42°; C6-N7-C8-C9 91°; C6-N7-C11-O12 6°; N7-C11-O13-H23 180° | 5.5

**C(#Cc1cnccn1)c1ccc(C[C@@H]2CCCNCC2)cc1**

- 1: C11-C12-C13-C14 110°; C12-C13-C14-C15 -65° | 0.0
- 2: C11-C12-C13-C14 70°; C12-C13-C14-C15 -174° | 4.5
- 3: C11-C12-C13-C14 108°; C12-C13-C14-C15 -62° | 5.2
- 4: C11-C12-C13-C14 72°; C12-C13-C14-C15 -170° | 5.2
- 5: C11-C12-C13-C14 -88°; C12-C13-C14-C15 64° | 8.6

**C=C[C@@H](S/C=C/[S@](C)=O)c1ccc(F)cc1**

- 1: C1-C2-C3-S4 112°; C2-C3-S4-C5 -61°; C3-S4-C5-C6 -169°; C5-C6-S7-C8 115°; C2-C3-C10-C11 120° | 0.0
- 2: C1-C2-C3-S4 112°; C2-C3-S4-C5 -59°; C3-S4-C5-C6 -168°; C5-C6-S7-C8 115°; C2-C3-C10-C11 -61° | 0.1
- 3: C1-C2-C3-S4 -127°; C2-C3-S4-C5 -167°; C3-S4-C5-C6 -161°; C5-C6-S7-C8 117°; C2-C3-C10-C11 109° | 2.3
- 4: C1-C2-C3-S4 5°; C2-C3-S4-C5 71°; C3-S4-C5-C6 152°; C5-C6-S7-C8 116°; C2-C3-C10-C11 -34° | 3.1

**C=C[C@@H](S/C=C\[S@@](C)=O)c1ccc(F)cc1**

- 1: C1-C2-C3-S4 116°; C2-C3-S4-C5 -59°; C3-S4-C5-C6 171°; C5-C6-S7-C8 104°; C2-C3-C10-C11 -60° | 0.0
- 2: C1-C2-C3-S4 116°; C2-C3-S4-C5 -58°; C3-S4-C5-C6 174°; C5-C6-S7-C8 96°; C2-C3-C10-C11 119° | 0.0
- 3: C1-C2-C3-S4 115°; C2-C3-S4-C5 -59°; C3-S4-C5-C6 -173°; C5-C6-S7-C8 94°; C2-C3-C10-C11 -59° | 0.3
- 4: C1-C2-C3-S4 110°; C2-C3-S4-C5 174°; C3-S4-C5-C6 163°; C5-C6-S7-C8 103°; C2-C3-C10-C11 116° | 1.7
- 5: C1-C2-C3-S4 -1°; C2-C3-S4-C5 74°; C3-S4-C5-C6 171°; C5-C6-S7-C8 98°; C2-C3-C10-C11 158° | 4.3